Calculated conformers of C=C/C(CS)=N/C (isolated molecules, atoms numbered as in the SMILES, hydrogens last, from a machine-learned potential, ±0.4 kJ/mol)

conformer	shape	energy above the lowest (kJ/mol)
1	C1-C2-C3-C4 -1°; C2-C3-C4-S5 89°; C3-C4-S5-H13 -53°	0.0
2	C1-C2-C3-C4 -4°; C2-C3-C4-S5 87°; C3-C4-S5-H13 52°	2.4
3	C1-C2-C3-C4 -169°; C2-C3-C4-S5 -75°; C3-C4-S5-H13 -55°	9.0
4	C1-C2-C3-C4 -166°; C2-C3-C4-S5 87°; C3-C4-S5-H13 -52°	10.2
5	C1-C2-C3-C4 172°; C2-C3-C4-S5 86°; C3-C4-S5-H13 -169°	13.0